Geometry (calculated, isolated molecules, Å, at the energy minimum):

**COC(=O)[C@H](C=O)CCC#N, C7H9NO3**

20
C7H9NO3
H 1.66 1.97 -0.42
H -2.89 -1.88 -0.73
O -1.78 -0.70 0.58
H -1.90 -2.77 0.44
C -0.01 0.78 0.14
H 1.98 -1.06 -0.67
C 2.33 -0.08 -0.36
C 2.67 -0.13 1.06
C -2.53 -1.90 0.29
C -0.97 1.96 -0.00
H 1.04 0.96 -1.71
H 0.20 0.71 1.22
C -0.74 -0.49 -0.23
O -0.43 -1.22 -1.14
C 1.27 0.98 -0.65
O -0.70 2.94 -0.64
H -3.36 -1.90 0.99
H -1.92 1.86 0.53
N 2.88 -0.15 2.20
H 3.24 0.14 -0.92

Rotational constants (GHz): 1.248, 0.824, 0.618

**OB(O)[C@H]1c2ccsc2[C@H]2[C@@H]1C[C@H]2/C=N\c1nnn[nH]1, C11H12BN5O2S**

32
C11H12BN5O2S
H -0.14 4.34 2.39
C 0.60 1.24 0.94
O 0.63 -0.27 4.39
N -0.02 0.79 -3.34
H 2.12 -0.20 0.37
N -0.19 -1.66 -3.62
N 0.11 -0.42 -5.35
C -0.76 -0.96 -0.46
B -0.04 -1.02 3.47
H -1.11 -1.89 -0.91
C -0.02 -0.42 -4.02
H -1.60 -0.27 -0.37
C -0.33 1.03 1.92
C -0.04 3.31 2.09
N -0.15 -2.42 -4.75
H 0.12 1.81 -1.63
C -0.63 -0.44 2.12
C 0.04 -1.05 0.86
O -0.19 -2.35 3.71
H -1.44 2.30 3.38
H 0.46 -2.04 1.03
C -0.71 2.23 2.59
H -1.70 -0.65 2.09
H 0.21 -2.61 4.54
C 1.06 -0.01 0.26
C 0.47 -0.31 -1.15
C 0.19 0.82 -2.07
N 0.04 -1.68 -5.80
H 0.71 0.65 4.12
S 1.04 2.89 0.82
H 1.04 -1.08 -1.65
H 0.24 0.35 -5.98

Rotational constants (GHz): 0.603, 0.169, 0.138

**O=[N+]([O-])CCCCCC1CC1, C8H15NO2**

26
C8H15NO2
H -0.43 -0.82 1.39
H -3.55 0.55 -0.20
C 2.21 -0.09 1.25
N -2.18 -0.16 -2.45
H 3.51 -1.52 0.14
C 3.07 -0.54 0.09
C -1.45 0.71 0.28
H -1.67 1.35 1.14
H 0.74 1.34 1.84
H 4.36 0.23 1.73
H -2.94 -0.77 0.80
C -0.21 -0.12 0.58
C 3.58 0.51 1.04
H 2.12 -0.79 2.07
H 1.21 1.43 0.15
H -1.75 -1.73 -1.16
C -2.69 -0.11 -0.04
O -1.06 -0.29 -2.91
H 2.77 -0.22 -0.89
O -3.03 0.62 -2.85
H 3.62 1.53 0.69
C 0.99 0.73 0.96
H -3.48 -1.48 -1.52
C -2.54 -1.00 -1.27
H -1.24 1.39 -0.55
H 0.06 -0.73 -0.29

Rotational constants (GHz): 2.145, 0.456, 0.411

**C=C[C@]1(O[C@@H](CC)[C@H]2Cc3ncsc3[C@H](F)C2)S[C@@]1(N)S(N)(=O)=O, C14H20FN3O3S3**

44
C14H20FN3O3S3
S -3.33 3.62 2.32
S 1.96 -1.78 -2.42
N 4.29 -1.23 -1.01
H 3.50 2.39 -0.04
C -0.94 1.81 -0.48
C 2.98 -0.77 -1.34
C -2.23 1.37 1.98
H -0.74 1.92 -1.55
H 2.87 -3.19 -0.03
C 1.81 -1.39 -0.63
C -0.49 -0.66 -0.79
H 1.81 -3.44 2.15
O 0.82 -0.52 -0.21
N 2.99 1.53 -0.10
C -1.38 0.39 -0.14
N -2.72 1.31 3.26
H -0.39 -0.43 -1.86
H -1.62 3.84 -0.17
H 2.07 1.57 0.34
H -0.01 2.06 0.04
H -2.02 -0.70 1.64
H -3.16 -1.70 -1.01
C -1.49 0.22 1.38
H -3.80 2.62 4.51
C 2.12 -2.50 0.31
H -2.21 -1.97 -2.47
F -3.08 2.73 -0.95
C -1.04 -2.08 -0.65
H -2.37 0.26 -0.57
H 4.95 -0.91 -1.70
C -1.99 2.83 -0.07
H 0.80 -1.92 1.84
C -2.45 2.55 1.32
C -3.32 2.43 3.56
H -0.49 0.16 1.82
H 4.56 -0.84 -0.11
H -1.19 -2.33 0.40
S 2.89 1.00 -1.65
O 1.65 1.36 -2.26
H -2.63 -3.32 -1.42
H -0.30 -2.78 -1.03
C 1.54 -2.63 1.50
O 4.13 1.38 -2.27
C -2.34 -2.27 -1.43

Rotational constants (GHz): 0.336, 0.120, 0.109

**C=C[C@]1(O[C@@H](CC)[C@H]2Cc3ncsc3[C@@H](F)C2)S[C@]1(N)S(N)(=O)=O, C14H20FN3O3S3**

44
C14H20FN3O3S3
O -0.99 0.82 -0.14
H -0.41 3.88 -2.56
H -0.65 0.50 3.26
H -0.61 2.91 1.38
C 1.15 -0.03 0.70
S -0.46 -1.05 -2.14
H -1.47 2.03 3.44
H -0.51 -1.39 1.09
H -0.98 3.30 -0.90
H -3.99 -1.97 -3.15
H 3.03 1.06 0.77
H 1.39 -0.38 -0.31
N 4.66 -0.85 1.73
S -3.04 0.01 -3.40
H -1.98 0.92 2.18
H -2.76 -1.98 -4.31
O -2.21 0.54 -4.43
H 0.50 -1.06 2.51
C -1.11 1.31 2.71
C 2.78 -2.17 1.42
H 0.76 2.30 2.26
O -4.19 0.71 -2.93
N -3.51 -1.46 -3.89
H -3.67 -0.23 -0.71
C 1.34 -2.47 1.17
H 1.18 -2.83 0.15
C 2.48 0.33 1.36
C -0.15 1.99 1.74
C -0.99 0.64 -1.49
C 3.31 -0.91 1.51
S 4.02 -3.34 1.61
H -0.31 1.58 -3.35
N -2.96 -0.90 -0.96
C -2.07 -0.31 -1.91
H 2.32 0.77 2.35
H -2.45 -1.16 -0.13
F 0.91 -3.49 2.02
C -0.66 3.06 -1.90
C -0.60 1.80 -2.34
C 5.15 -2.06 1.80
C 0.25 1.19 0.51
H 0.80 1.87 -0.15
H 6.19 -2.27 1.98
C 0.51 -1.22 1.43

Rotational constants (GHz): 0.368, 0.105, 0.097

**C=C[C@]1(O[C@@H](CC)[C@H]2Cc3ncsc3[C@@H](F)C2)S[C@@]1(N)S(N)(=O)=O, C14H20FN3O3S3**

44
C14H20FN3O3S3
O -1.07 -2.25 -1.77
N -3.06 -1.89 -3.22
H -1.61 -1.84 2.53
H 0.94 -1.18 -1.10
C 5.29 2.51 -0.37
H 1.37 -1.14 2.53
F 3.32 -0.96 -2.39
H -2.39 0.64 2.42
C 0.42 -1.30 2.02
H -2.36 -2.18 -3.89
H 2.72 0.37 1.89
C 3.58 0.97 -1.05
H -0.80 -0.85 3.75
S 4.96 1.64 -1.81
C -2.65 1.52 1.85
O -1.08 -0.44 0.45
H -3.88 -2.48 -3.24
H -2.71 2.47 -0.03
H -4.21 0.30 -2.50
C 1.75 -0.63 -0.63
C -0.66 -1.66 3.03
H -0.39 -2.55 3.58
H 0.56 -2.13 1.32
H 0.80 1.25 -0.29
H 2.38 -1.33 -0.08
C -2.57 -0.04 -1.38
H -0.19 0.75 1.89
O -3.37 -2.44 -0.82
H 2.00 1.96 1.67
C 3.46 1.45 0.22
S -1.22 0.97 -1.96
C -2.41 1.61 0.54
C 2.34 1.07 1.13
H 2.00 0.52 -2.43
H 6.16 3.15 -0.29
H -4.53 -0.03 -0.92
N 4.45 2.33 0.61
N -3.90 0.44 -1.55
S -2.42 -1.82 -1.69
H -3.14 2.33 2.36
C -1.79 0.50 -0.23
C 2.62 0.02 -1.69
C 1.21 0.44 0.32
C 0.09 -0.06 1.22

Rotational constants (GHz): 0.335, 0.122, 0.110